# Calculated electron affinities of radicals (isolated molecules, 298.15 K, machine-learned potential, ±0.5 kcal/mol)

radical,anion,electron affinity (kcal/mol)
[O]S(=O)(=O)OCCl,O=S(=O)([O-])OCCl,119.2
CN(C)CC(C)(C)C1C([N+](=O)[O-])CCN1C=N[O],CN(C)CC(C)(C)C1C([N+](=O)[O-])CCN1C=N[O-],44.5
[CH2]S(=O)(=O)COCS(C)(=O)=O,[CH2-]S(=O)(=O)COCS(C)(=O)=O,64.1
CS(=O)(=O)[CH]OCS(C)(=O)=O,CS(=O)(=O)[CH-]OCS(C)(=O)=O,57.4
[CH2]C(=O)Nc1ccc(N)nn1,[CH2-]C(=O)Nc1ccc(N)nn1,48.0
CC(=O)[N]c1ccc(N)nn1,CC(=O)[N-]c1ccc(N)nn1,64.5
CC(=O)Nc1ccc([NH])nn1,CC(=O)Nc1ccc([NH-])nn1,51.6